Reaction thermochemistry (computed, isolated molecules, 298.15 K, ±0.02 eV)

reaction                                                                        reaction enthalpy (eV)  ΔG (eV)
O=C(CF)OCCO + chlorine, ClCl = O=C(CF)OCC(O)Cl + hydrogen chloride, Cl          -1.433                  -1.372
O=C(CF)OCCO + methane, C = CC(=O)OCCO + fluoromethane, CF                       0.004                   -0.042
O=C(CF)OCCO + chlorine, ClCl = O=C(CF)OC(Cl)CO + hydrogen chloride, Cl          -1.285                  -1.246
O=C(CF)OCCO + methane, C = CCF + O=COCCO                                        0.167                   0.116
N=CC=CC1CC1 + hydrogen chloride, Cl = N=CC(Cl)CC1CC1                            -0.459                  0.006
N=CC=CC1CC1 + hydrogen bromide, Br = N=CC(Br)CC1CC1                             -0.557                  -0.097
N=CC=CC1CC1 + water, O = N=CC(O)CC1CC1                                          -0.348                  0.154
N=CC=CC1CC1 + chlorine, ClCl = N=CC=CC1(Cl)CC1 + hydrogen chloride, Cl          -1.242                  -1.211
O=C(C=CO)CC1CC1 + hydrogen chloride, Cl = O=C(CC(O)Cl)CC1CC1                    -0.252                  0.211
O=C(C=CO)CC1CC1 + chlorine, ClCl = O=C(C=CO)C(Cl)C1CC1 + hydrogen chloride, Cl  -1.214                  -1.187
O=C(C=CO)CC1CC1 + water, O = O=C(CC(O)O)CC1CC1                                  -0.279                  0.202
O=C(C=CO)CC1CC1 + hydrogen, [H][H] = OC=CC(O)CC1CC1                             -0.258                  0.126